## Conformers, computed (gas phase, atoms numbered as in the SMILES, hydrogens last, ±0.004 eV)

### C#C[C@H](C)c1ccc2cnc(C)nc2n1

| conformer | shape | ΔE (eV) |
| --- | --- | --- |
| 1 | C2-C3-C5-C6 29° | 0.000 |
| 2 | C2-C3-C5-C6 -50° | 0.040 |

### C#C[C@H](C)c1nnc(OC(F)(F)F)c2c(CCB(O)O)ccnc12

| conformer | shape | ΔE (eV) |
| --- | --- | --- |
| 1 | C2-C3-C5-N6 34°; N7-C8-O9-C10 -6°; C8-O9-C10-F11 -177°; C14-C15-C16-C17 -76°; C15-C16-C17-B18 179° | 0.000 |
| 2 | C2-C3-C5-N6 -121°; N7-C8-O9-C10 1°; C8-O9-C10-F11 -63°; C14-C15-C16-C17 -88°; C15-C16-C17-B18 60° | 0.021 |
| 3 | C2-C3-C5-N6 -121°; N7-C8-O9-C10 0°; C8-O9-C10-F11 178°; C14-C15-C16-C17 -86°; C15-C16-C17-B18 67° | 0.099 |
| 4 | C2-C3-C5-N6 34°; N7-C8-O9-C10 6°; C8-O9-C10-F11 177°; C14-C15-C16-C17 79°; C15-C16-C17-B18 -175° | 0.110 |
| 5 | C2-C3-C5-N6 -120°; N7-C8-O9-C10 -1°; C8-O9-C10-F11 -62°; C14-C15-C16-C17 -78°; C15-C16-C17-B18 -70° | 0.118 |

### C#C[C@H](C)c1onnc1S

| conformer | shape | ΔE (eV) |
| --- | --- | --- |
| 1 | C2-C3-C5-O6 64°; N8-C9-S10-H16 76° | 0.000 |
| 2 | C2-C3-C5-O6 -131°; N8-C9-S10-H16 144° | 0.021 |
| 3 | C2-C3-C5-O6 -139°; N8-C9-S10-H16 -31° | 0.029 |

### C#C[C@H]([C@H]1CC[C@H](C=C)CC[C@@H]1N)n1ccnn1

| conformer | shape | ΔE (eV) |
| --- | --- | --- |
| 1 | C2-C3-C4-C5 -61°; C6-C7-C8-C9 117°; C11-C12-N13-H35 152°; C2-C3-N14-C15 14° | 0.000 |
| 2 | C2-C3-C4-C5 -71°; C6-C7-C8-C9 122°; C11-C12-N13-H35 45°; C2-C3-N14-C15 18° | 0.004 |
| 3 | C2-C3-C4-C5 -56°; C6-C7-C8-C9 -7°; C11-C12-N13-H35 72°; C2-C3-N14-C15 18° | 0.068 |
| 4 | C2-C3-C4-C5 -64°; C6-C7-C8-C9 115°; C11-C12-N13-H35 61°; C2-C3-N14-C15 8° | 0.084 |
| 5 | C2-C3-C4-C5 -65°; C6-C7-C8-C9 22°; C11-C12-N13-H35 -49°; C2-C3-N14-C15 17° | 0.104 |

### C#C[C@H]([C@H]1CC[C@@H](C=C)CC[C@@H]1N)n1ccnn1

| conformer | shape | ΔE (eV) |
| --- | --- | --- |
| 1 | C2-C3-C4-C5 -59°; C6-C7-C8-C9 -123°; C11-C12-N13-H35 -60°; C2-C3-N14-C15 16° | 0.000 |
| 2 | C2-C3-C4-C5 -60°; C6-C7-C8-C9 127°; C11-C12-N13-H35 58°; C2-C3-N14-C15 9° | 0.008 |
| 3 | C2-C3-C4-C5 -58°; C6-C7-C8-C9 -113°; C11-C12-N13-H35 -54°; C2-C3-N14-C15 12° | 0.033 |
| 4 | C2-C3-C4-C5 -57°; C6-C7-C8-C9 -3°; C11-C12-N13-H35 -53°; C2-C3-N14-C15 14° | 0.065 |
| 5 | C2-C3-C4-C5 -58°; C6-C7-C8-C9 -120°; C11-C12-N13-H35 59°; C2-C3-N14-C15 13° | 0.106 |

### C#C[C@H]([C@@H]1CC[C@H](C=C)CC[C@H]1N)n1ccnn1

| conformer | shape | ΔE (eV) |
| --- | --- | --- |
| 1 | C2-C3-C4-C5 -63°; C6-C7-C8-C9 0°; C11-C12-N13-H35 -148°; C2-C3-N14-C15 32° | 0.000 |
| 2 | C2-C3-C4-C5 -57°; C6-C7-C8-C9 -9°; C11-C12-N13-H35 -151°; C2-C3-N14-C15 37° | 0.053 |
| 3 | C2-C3-C4-C5 -65°; C6-C7-C8-C9 121°; C11-C12-N13-H35 -58°; C2-C3-N14-C15 -143° | 0.069 |
| 4 | C2-C3-C4-C5 -60°; C6-C7-C8-C9 -124°; C11-C12-N13-H35 -158°; C2-C3-N14-C15 36° | 0.108 |
| 5 | C2-C3-C4-C5 -60°; C6-C7-C8-C9 1°; C11-C12-N13-H35 -30°; C2-C3-N14-C15 32° | 0.118 |